Reaction thermochemistry, calculated (gas phase, 298.15 K, ±0.6 kcal/mol)

| reaction | type | ΔH (kcal/mol) | Gibbs energy of reaction (kcal/mol) |
| --- | --- | --- | --- |
| C#CCNC(=O)C(N)F + methane (C) = C#CCNC=O + CC(N)F | exchange of groups with methane | 3.4 | 1.3 |
| C#CCNC(=O)C(N)F + hydrogen ([H][H]) = C=CCNC(=O)C(N)F | hydrogenation of the C#C bond to C=C | -42.3 | -33.3 |
| C#CCNC(=O)C(N)F + chlorine (ClCl) = C#CCNC(=O)C(N)(F)Cl + hydrogen chloride (Cl) | chlorination of a saturated carbon | -31.4 | -30.5 |
| C#CCNC(=O)C(N)F + methane (C) = acetylene (C#C) + CCNC(=O)C(N)F | exchange of groups with methane | 3.6 | 3.8 |
| C#CCNC(=O)C(N)O + chlorine (ClCl) = C#CC(Cl)NC(=O)C(N)O + hydrogen chloride (Cl) | chlorination of a saturated carbon | -27.5 | -26.8 |
| C#CCNC(=O)C(N)O + methane (C) = propyne (C#CC) + CNC(=O)C(N)O | exchange of groups with methane | 0.4 | -1.4 |
| C#CCNC(=O)C(N)O = C#CCNC(=O)C(N)=O + hydrogen ([H][H]) | loss of hydrogen from the alcohol | 1.9 | -6.9 |
| C#CCNC(=O)C(N)O + methane (C) = acetylene (C#C) + CCNC(=O)C(N)O | exchange of groups with methane | 3.5 | 3.5 |